Geometry (computed, isolated molecules, Å, at the energy minimum):

O=[N+]([O-])c1cccc(C(F)(F)F)n1, C6H3F3N2O2:

16
O=[N+]([O-])c1cccc(C(F)(F)F)n1 C6H3F3N2O2
F -1.2694 1.3444 -2.7723
O -1.1580 -2.3416 2.0526
C -1.6079 0.4636 -1.8248
N -0.7604 -0.5586 0.1654
C 1.6380 0.8521 0.0903
C -0.5010 0.3146 -0.8052
F -1.8709 -0.6942 -2.4236
H 2.5688 1.3982 0.0597
C 0.1703 -0.7093 1.0759
H 2.0885 -0.2373 1.9118
O 0.6768 -1.7650 3.0614
C 1.3883 -0.0467 1.1159
H 0.8312 1.7341 -1.7087
N -0.1398 -1.6919 2.1516
F -2.7301 0.8944 -1.2544
C 0.6757 1.0432 -0.8957

Rotational constants (GHz): 1.559, 0.519, 0.418

O=[N+]([O-])c1cccc(O)n1, C5H4N2O3:

14
O=[N+]([O-])c1cccc(O)n1 C5H4N2O3
N -0.9129 0.5059 0.4563
N -1.8110 -0.3256 -1.5737
C 1.6064 -0.5160 -0.1050
H 2.1567 0.3395 1.8007
C -0.6538 -0.1618 -0.6547
O -2.8785 0.1441 -1.2366
H 0.6777 -1.2272 -1.9450
H -1.0712 1.6006 2.4155
H 2.5866 -0.9142 -0.3221
C 0.0927 0.6674 1.2955
O -1.5947 -0.9318 -2.6152
C 1.3825 0.1733 1.0683
C 0.5609 -0.6996 -1.0142
O -0.1416 1.3453 2.4302

Rotational constants (GHz): 2.739, 1.056, 0.762

O=[N+]([O-])c1cccc(S)n1, C5H4N2O2S:

14
O=[N+]([O-])c1cccc(S)n1 C5H4N2O2S
H 0.5709 -0.2571 -2.3658
C 0.1575 -0.0318 -1.3978
C 0.7579 -0.4979 -0.2457
O 2.5125 -1.7304 0.6467
H -1.5178 1.1317 -2.0761
S -1.3241 0.7506 2.7716
H -0.3416 0.0517 3.3496
N 1.9920 -1.3221 -0.3705
N 0.3503 -0.2893 0.9896
C -0.9934 0.7329 -1.2201
C -0.7487 0.4435 1.1408
H -2.3480 1.5665 0.2290
C -1.4588 0.9777 0.0585
O 2.3915 -1.5260 -1.5099

Rotational constants (GHz): 2.266, 0.787, 0.584

OCc1cccc(C(F)(F)F)n1, C7H6F3NO:

18
OCc1cccc(C(F)(F)F)n1 C7H6F3NO
C -1.4266 1.7092 1.1504
C 0.7277 -1.6971 -0.1712
C -0.7499 -0.7183 1.4364
O -1.1688 2.8121 0.3281
F 2.1937 -1.3483 -2.4359
C 1.5349 -0.2442 -2.0695
H -2.4965 1.4783 1.1453
F 2.4347 0.7256 -1.9068
N 0.0587 0.5966 -0.3843
H -0.5861 2.4947 -0.3745
F 0.7450 0.1073 -3.0845
C -0.0422 -1.8149 0.9866
H -0.0808 -2.7528 1.5210
C 0.7378 -0.4728 -0.8085
H -1.1499 1.9444 2.1820
H -1.3564 -0.7713 2.3297
C -0.6717 0.4776 0.7161
H 1.2963 -2.5261 -0.5604

Rotational constants (GHz): 1.474, 0.690, 0.513